# Bonds broken and formed, calculated (isolated molecules, 298.15 K, bond dissociation enthalpies in kJ/mol, ±2 kJ/mol)

Cc1cncn1CCO + C → CCO + Cc1cncn1C; broken C-C in Cc1cncn1CCO 340.9, C-H in C 438.0; formed C-C in CCO 363.9, C-H in Cc1cncn1C 393.7; ΔH 778.9 - 757.6 = 21.3 kJ/mol